Computed positions (Å), relaxed molecules. Atoms in the order of the SMILES, hydrogens last

COC(=O)/C=C/[C@H]1C[C@H]1C

C1: at (2.548, 3.342, -0.297)
O2: at (1.976, 2.139, 0.224)
C3: at (1.367, 1.372, -0.700)
O4: at (1.311, 1.666, -1.870)
C5: at (0.800, 0.159, -0.081)
C6: at (0.166, -0.742, -0.837)
C7: at (-0.482, -1.980, -0.373)
C8: at (-0.628, -2.330, 1.082)
C9: at (-1.846, -1.942, 0.303)
C10: at (-2.543, -0.641, 0.586)
H11: at (1.776, 3.962, -0.746)
H12: at (2.998, 3.843, 0.552)
H13: at (3.298, 3.110, -1.048)
H14: at (0.932, 0.043, 0.985)
H15: at (0.111, -0.535, -1.901)
H16: at (-0.354, -2.814, -1.049)
H17: at (-0.266, -1.615, 1.807)
H18: at (-0.491, -3.364, 1.361)
H19: at (-2.501, -2.754, 0.015)
H20: at (-3.098, -0.293, -0.285)
H21: at (-3.244, -0.758, 1.412)
H22: at (-1.830, 0.135, 0.859)

Bonds of each atom but hydrogen, with their lengths:
C1: O2 1.430, H11 1.087, H12 1.084, H13 1.086
O2: C1 1.430, C3 1.346
C3: O2 1.346, O4 1.208, C5 1.475
O4: C3 1.208
C5: C3 1.475, C6 1.336, H14 1.080
C6: C5 1.336, C7 1.472, H15 1.085
C7: C6 1.472, C8 1.504, C9 1.523, H16 1.081
C8: C7 1.504, C9 1.497, H17 1.081, H18 1.080
C9: C7 1.523, C8 1.497, C10 1.503, H19 1.082
C10: C9 1.503, H20 1.090, H21 1.090, H22 1.089

Double bonds: C3=O4, C5=C6

C5=C6 E: C3 and C7 on opposite sides

CC(=O)NCN(C)C(=O)C[S@](C)=O

C1: at (3.525, 0.525, -0.937)
C2: at (2.526, -0.601, -0.841)
O3: at (2.631, -1.617, -1.509)
N4: at (1.525, -0.410, 0.059)
C5: at (0.504, -1.395, 0.276)
N6: at (-0.727, -1.109, -0.441)
C7: at (-0.659, -1.183, -1.897)
C8: at (-1.812, -0.488, 0.080)
O9: at (-2.715, -0.058, -0.626)
C10: at (-1.936, -0.330, 1.583)
S11: at (-1.280, 1.241, 2.218)
C12: at (-2.202, 2.358, 1.169)
O13: at (0.144, 1.338, 1.795)
H14: at (3.730, 0.719, -1.986)
H15: at (4.452, 0.199, -0.468)
H16: at (3.182, 1.435, -0.449)
H17: at (1.412, 0.464, 0.550)
H18: at (0.892, -2.348, -0.077)
H19: at (0.297, -1.460, 1.337)
H20: at (-1.600, -1.563, -2.282)
H21: at (-0.487, -0.198, -2.328)
H22: at (0.163, -1.839, -2.167)
H23: at (-1.441, -1.099, 2.172)
H24: at (-2.998, -0.329, 1.821)
H25: at (-1.979, 2.159, 0.125)
H26: at (-1.885, 3.357, 1.458)
H27: at (-3.266, 2.228, 1.359)

Bonds of each atom but hydrogen, with their lengths:
C1: C2 1.508, H14 1.086, H15 1.089, H16 1.088
C2: C1 1.508, O3 1.220, N4 1.360
O3: C2 1.220
N4: C2 1.360, C5 1.435, H17 1.009
C5: N4 1.435, N6 1.453, H18 1.088, H19 1.083
N6: C5 1.453, C7 1.459, C8 1.354
C7: N6 1.459, H20 1.085, H21 1.089, H22 1.086
C8: N6 1.354, O9 1.224, C10 1.516
O9: C8 1.224
C10: C8 1.516, S11 1.817, H23 1.088, H24 1.088
S11: C10 1.817, C12 1.788, O13 1.489
C12: S11 1.788, H25 1.086, H26 1.087, H27 1.089
O13: S11 1.489

Double bonds: C2=O3, C8=O9, S11=O13

CP(C)[C@H]1C=C([Si](C)(C)C)C1

C1: at (2.746, 2.793, -0.708)
P2: at (1.397, 1.914, -1.592)
C3: at (2.319, 1.408, -3.101)
C4: at (1.454, 0.317, -0.680)
C5: at (0.787, 0.335, 0.674)
C6: at (-0.224, -0.497, 0.344)
Si7: at (-1.721, -1.114, 1.253)
C8: at (-1.651, -2.977, 1.378)
C9: at (-1.729, -0.341, 2.951)
C10: at (-3.246, -0.616, 0.295)
C11: at (0.314, -0.678, -1.077)
H12: at (2.423, 3.028, 0.306)
H13: at (3.660, 2.197, -0.660)
H14: at (2.963, 3.733, -1.215)
H15: at (2.504, 2.281, -3.726)
H16: at (3.274, 0.940, -2.856)
H17: at (1.716, 0.707, -3.677)
H18: at (2.463, -0.105, -0.709)
H19: at (1.032, 0.863, 1.588)
H20: at (-0.777, -3.301, 1.944)
H21: at (-1.594, -3.431, 0.387)
H22: at (-2.539, -3.372, 1.874)
H23: at (-2.616, -0.638, 3.513)
H24: at (-0.853, -0.645, 3.525)
H25: at (-1.726, 0.748, 2.883)
H26: at (-3.303, 0.467, 0.187)
H27: at (-3.235, -1.050, -0.707)
H28: at (-4.155, -0.956, 0.795)
H29: at (-0.344, -0.326, -1.874)
H30: at (0.662, -1.683, -1.317)

Bonds of each atom but hydrogen, with their lengths:
C1: P2 1.837, H12 1.090, H13 1.092, H14 1.090
P2: C1 1.837, C3 1.839, C4 1.840
C3: P2 1.839, H15 1.089, H16 1.091, H17 1.089
C4: P2 1.840, C5 1.509, C11 1.564, H18 1.094
C5: C4 1.509, C6 1.350, H19 1.084
C6: C5 1.350, Si7 1.857, C11 1.530
Si7: C6 1.857, C8 1.869, C9 1.866, C10 1.869
C8: Si7 1.869, H20 1.091, H21 1.092, H22 1.091
C9: Si7 1.866, H23 1.091, H24 1.091, H25 1.091
C10: Si7 1.869, H26 1.090, H27 1.092, H28 1.092
C11: C4 1.564, C6 1.530, H29 1.092, H30 1.090

Double bond: C5=C6

C#CCc1cccc(/C=C\CC(C)=O)c1

C1: at (1.887, 2.632, 4.134)
C2: at (1.436, 2.381, 3.044)
C3: at (0.880, 2.079, 1.728)
C4: at (-0.074, 0.903, 1.705)
C5: at (-0.734, 0.461, 2.845)
C6: at (-1.650, -0.586, 2.757)
C7: at (-1.897, -1.198, 1.538)
C8: at (-1.219, -0.786, 0.385)
C9: at (-1.499, -1.486, -0.879)
C10: at (-0.652, -1.760, -1.882)
C11: at (0.811, -1.423, -1.936)
C12: at (1.091, -0.179, -2.764)
C13: at (0.613, -0.190, -4.192)
O14: at (1.656, 0.781, -2.287)
C15: at (-0.322, 0.279, 0.483)
H16: at (2.295, 2.855, 5.088)
H17: at (1.696, 1.892, 1.028)
H18: at (0.360, 2.967, 1.359)
H19: at (-0.535, 0.933, 3.797)
H20: at (-2.169, -0.921, 3.644)
H21: at (-2.607, -2.011, 1.474)
H22: at (-2.511, -1.863, -0.977)
H23: at (-1.052, -2.300, -2.733)
H24: at (1.223, -1.266, -0.942)
H25: at (1.343, -2.253, -2.407)
H26: at (1.009, 0.670, -4.721)
H27: at (-0.477, -0.152, -4.201)
H28: at (0.909, -1.113, -4.691)
H29: at (0.184, 0.649, -0.398)

Bonds of each atom but hydrogen, with their lengths:
C1: C2 1.206, H16 1.061
C2: C1 1.206, C3 1.460
C3: C2 1.460, C4 1.514, H17 1.091, H18 1.093
C4: C3 1.514, C5 1.389, C15 1.394
C5: C4 1.389, C6 1.394, H19 1.081
C6: C5 1.394, C7 1.386, H20 1.081
C7: C6 1.386, C8 1.400, H21 1.081
C8: C7 1.400, C9 1.472, C15 1.396
C9: C8 1.472, C10 1.341, H22 1.084
C10: C9 1.341, C11 1.502, H23 1.084
C11: C10 1.502, C12 1.520, H24 1.087, H25 1.093
C12: C11 1.520, C13 1.506, O14 1.212
C13: C12 1.506, H26 1.085, H27 1.091, H28 1.090
O14: C12 1.212
C15: C4 1.394, C8 1.396, H29 1.081

Double bonds: C9=C10, C12=O14
Triple bond: C1#C2
Aromatic bonds: C4:C5, C4:C15, C5:C6, C6:C7, C7:C8, C8:C15

C9=C10 Z: C8 and C11 on the same side

O=C(CCC(=O)C1CC1)c1ccco1

O1: at (1.509, 0.063, 0.902)
C2: at (0.926, -0.931, 0.515)
C3: at (0.429, -1.082, -0.905)
C4: at (0.483, 0.236, -1.644)
C5: at (-0.521, 1.230, -1.102)
O6: at (-1.383, 0.900, -0.313)
C7: at (-0.404, 2.624, -1.594)
C8: at (-0.691, 3.717, -0.585)
C9: at (-1.675, 3.440, -1.662)
C10: at (0.708, -2.055, 1.430)
C11: at (1.051, -2.234, 2.736)
C12: at (0.580, -3.527, 3.099)
C13: at (-0.011, -4.036, 1.985)
O14: at (0.056, -3.159, 0.959)
H15: at (1.050, -1.836, -1.396)
H16: at (-0.585, -1.477, -0.881)
H17: at (0.265, 0.097, -2.707)
H18: at (1.475, 0.684, -1.580)
H19: at (0.362, 2.815, -2.330)
H20: at (-0.934, 3.371, 0.408)
H21: at (-0.086, 4.608, -0.650)
H22: at (-2.574, 2.913, -1.383)
H23: at (-1.759, 4.141, -2.477)
H24: at (1.571, -1.515, 3.345)
H25: at (0.664, -4.015, 4.052)
H26: at (-0.504, -4.968, 1.777)

Bonds of each atom but hydrogen, with their lengths:
O1: C2 1.216
C2: O1 1.216, C3 1.512, C10 1.466
C3: C2 1.512, C4 1.512, H15 1.093, H16 1.088
C4: C3 1.512, C5 1.513, H17 1.094, H18 1.090
C5: C4 1.513, O6 1.214, C7 1.483
O6: C5 1.214
C7: C5 1.483, C8 1.515, C9 1.512, H19 1.079
C8: C7 1.515, C9 1.485, H20 1.079, H21 1.079
C9: C7 1.512, C8 1.485, H22 1.079, H23 1.078
C10: C2 1.466, C11 1.362, O14 1.366
C11: C10 1.362, C12 1.423, H24 1.076
C12: C11 1.423, C13 1.360, H25 1.074
C13: C12 1.360, O14 1.351, H26 1.075
O14: C10 1.366, C13 1.351

Double bonds: O1=C2, C5=O6
Aromatic bonds: C10:C11, C10:O14, C11:C12, C12:C13, C13:O14

NC[C@H](CC=O)c1ccc(N)cc1

N1: at (-0.081, -2.600, -0.026)
C2: at (0.223, -1.900, 1.222)
C3: at (-0.417, -0.505, 1.235)
C4: at (-1.935, -0.604, 1.176)
C5: at (-2.568, -1.072, 2.455)
O6: at (-1.972, -1.320, 3.475)
C7: at (0.159, 0.354, 0.134)
C8: at (1.291, 1.133, 0.378)
C9: at (1.882, 1.894, -0.620)
C10: at (1.354, 1.899, -1.911)
N11: at (1.982, 2.611, -2.937)
C12: at (0.222, 1.125, -2.169)
C13: at (-0.362, 0.368, -1.160)
H14: at (0.450, -2.197, -0.788)
H15: at (0.194, -3.570, 0.042)
H16: at (-0.187, -2.480, 2.048)
H17: at (1.297, -1.784, 1.401)
H18: at (-0.146, -0.050, 2.191)
H19: at (-2.390, 0.362, 0.935)
H20: at (-2.249, -1.295, 0.388)
H21: at (-3.668, -1.174, 2.419)
H22: at (1.715, 1.150, 1.375)
H23: at (2.759, 2.489, -0.398)
H24: at (2.515, 3.404, -2.620)
H25: at (1.369, 2.868, -3.693)
H26: at (-0.202, 1.115, -3.165)
H27: at (-1.239, -0.222, -1.394)

Bonds of each atom but hydrogen, with their lengths:
N1: C2 1.463, H14 1.012, H15 1.011
C2: N1 1.463, C3 1.535, H16 1.089, H17 1.095
C3: C2 1.535, C4 1.522, C7 1.511, H18 1.093
C4: C3 1.522, C5 1.502, H19 1.095, H20 1.094
C5: C4 1.502, O6 1.207, H21 1.105
O6: C5 1.207
C7: C3 1.511, C8 1.396, C13 1.395
C8: C7 1.396, C9 1.387, H22 1.084
C9: C8 1.387, C10 1.395, H23 1.083
C10: C9 1.395, N11 1.398, C12 1.395
N11: C10 1.398, H24 1.007, H25 1.007
C12: C10 1.395, C13 1.390, H26 1.083
C13: C7 1.395, C12 1.390, H27 1.083

Double bond: C5=O6
Aromatic bonds: C7:C8, C7:C13, C8:C9, C9:C10, C10:C12, C12:C13

C3 [C@H]: H18, C4, C7 anticlockwise seen from C2

O=[N+]([O-])OC/C=C/CCl

O1: at (0.958, -1.077, 1.963)
N2: at (0.303, -0.307, 2.621)
O3: at (0.568, 0.227, 3.658)
O4: at (-0.977, 0.033, 2.147)
C5: at (-1.247, -0.460, 0.815)
C6: at (-0.572, 0.365, -0.227)
C7: at (0.308, -0.143, -1.087)
C8: at (0.976, 0.663, -2.142)
Cl9: at (0.505, 0.067, -3.768)
H10: at (-0.973, -1.508, 0.745)
H11: at (-2.329, -0.361, 0.764)
H12: at (-0.835, 1.415, -0.265)
H13: at (0.567, -1.195, -1.039)
H14: at (0.692, 1.709, -2.090)
H15: at (2.057, 0.573, -2.093)

Bonds of each atom but hydrogen, with their lengths:
O1: N2 1.206
N2: O1 1.206, O3 1.196, O4 1.407
O3: N2 1.196
O4: N2 1.407, C5 1.446
C5: O4 1.446, C6 1.491, H10 1.085, H11 1.088
C6: C5 1.491, C7 1.331, H12 1.083
C7: C6 1.331, C8 1.486, H13 1.084
C8: C7 1.486, Cl9 1.795, H14 1.085, H15 1.086
Cl9: C8 1.795

Double bonds: O1=N2, C6=C7

C6=C7 E: C5 and C8 on opposite sides

CN(C)c1cc(CC(=O)O)no1

C1: at (-0.581, -3.103, 1.160)
N2: at (0.203, -2.164, 0.372)
C3: at (0.536, -2.612, -0.964)
C4: at (-0.120, -0.842, 0.470)
C5: at (0.040, 0.215, -0.381)
C6: at (-0.425, 1.312, 0.382)
C7: at (-0.543, 2.747, -0.003)
C8: at (0.723, 3.337, -0.567)
O9: at (1.674, 2.730, -0.981)
O10: at (0.650, 4.683, -0.590)
N11: at (-0.846, 0.962, 1.571)
O12: at (-0.654, -0.432, 1.631)
H13: at (-1.574, -3.269, 0.727)
H14: at (-0.697, -2.727, 2.170)
H15: at (-0.049, -4.050, 1.195)
H16: at (1.315, -1.979, -1.383)
H17: at (-0.332, -2.597, -1.634)
H18: at (0.917, -3.629, -0.904)
H19: at (0.461, 0.228, -1.368)
H20: at (-1.309, 2.870, -0.772)
H21: at (-0.864, 3.332, 0.855)
H22: at (1.474, 4.990, -0.990)

Bonds of each atom but hydrogen, with their lengths:
C1: N2 1.455, H13 1.096, H14 1.084, H15 1.087
N2: C1 1.455, C3 1.448, C4 1.364
C3: N2 1.448, H16 1.088, H17 1.097, H18 1.088
C4: N2 1.364, C5 1.366, O12 1.342
C5: C4 1.366, C6 1.415, H19 1.073
C6: C5 1.415, C7 1.490, N11 1.309
C7: C6 1.490, C8 1.506, H20 1.092, H21 1.087
C8: C7 1.506, O9 1.202, O10 1.348
O9: C8 1.202
O10: C8 1.348, H22 0.966
N11: C6 1.309, O12 1.408
O12: C4 1.342, N11 1.408

Double bond: C8=O9
Aromatic bonds: C4:C5, C4:O12, C5:C6, C6:N11, N11:O12